# Deprotonation enthalpies, calculated (isolated molecules, 298.15 K, from a machine-learned potential, ±2 kJ/mol)

## O=C(NBr)NCCl

ion formed: atom | deprotonation enthalpy (kJ/mol)
O=C([N-]Br)NCCl: N | 1400.2

## N#CC1CC(B(O)O)N1

N#CC1CC(B([O-])O)N1: O | 1439.4
N#C[C-]1CC(B(O)O)N1: C | 1555.5

## CC(=O)C1CCCO1

[CH2-]C(=O)C1CCCO1: C | 1524.6
CC(=O)[C-]1CCCO1: C | 1546.2

## NS(=O)(=O)C1CCOC1

[NH-]S(=O)(=O)C1CCOC1: N | 1427.5
NS(=O)(=O)[C-]1CCOC1: C | 1525.7

## Nc1nc(Br)c[nH]1

Nc1nc(Br)c[n-]1: N | 1422.0
[NH-]c1nc(Br)c[nH]1: N | 1483.5

## CN(C)c1nc(S)co1

CN(C)c1nc([S-])co1: S | 1433.1